## Isomers (calculated, gas phase, 298.15 K, ±0.3 kcal/mol)

### C14H15ClFN7S

isomer	relative enthalpy (kcal/mol)
CC(C)c1cnnc2c1[C@](F)(SCNN)[C@@H]2C#Cc1nnc(Cl)[nH]1	0.0
CC(C)c1cnnc2c1[C@](F)(SCNN)[C@H]2C#Cc1nnc(Cl)[nH]1	5.9

### C7H10O

isomer	relative enthalpy (kcal/mol)
C#C[C@H]1CCC[C@H]1O	0.0
C#C[C@H]1CCC[C@@H]1O	0.9